## Bond dissociation enthalpies (computed, gas phase, 298.15 K, some bonds left out, from a machine-learned potential, ±0.6 kcal/mol)

### CNC(=O)NCS

{"bond": "C-S", "radicals_formed": "[CH2]NC(=O)NC + sulfanyl radical ([SH])", "bond_dissociation_enthalpy_kcal_per_mol": 69.9}
{"bond": "C-N", "radicals_formed": "CNC([NH])=O + [CH2]S", "bond_dissociation_enthalpy_kcal_per_mol": 85.6}
{"bond": "S-H", "radicals_formed": "CNC(=O)NC[S] + hydrogen atom ([H])", "bond_dissociation_enthalpy_kcal_per_mol": 88.6}
{"bond": "C-N", "radicals_formed": "methyl radical ([CH3]) + [NH]C(=O)NCS", "bond_dissociation_enthalpy_kcal_per_mol": 90.3}
{"bond": "C-H", "radicals_formed": "CNC(=O)N[CH]S + hydrogen atom ([H])", "bond_dissociation_enthalpy_kcal_per_mol": 92.8}
{"bond": "C-H", "radicals_formed": "[CH2]NC(=O)NCS + hydrogen atom ([H])", "bond_dissociation_enthalpy_kcal_per_mol": 94.0}
{"bond": "C-N", "radicals_formed": "CN[C]=O + [NH]CS", "bond_dissociation_enthalpy_kcal_per_mol": 94.5}
{"bond": "C-N", "radicals_formed": "C[NH] + O=[C]NCS", "bond_dissociation_enthalpy_kcal_per_mol": 95.7}
{"bond": "N-H", "radicals_formed": "CNC(=O)[N]CS + hydrogen atom ([H])", "bond_dissociation_enthalpy_kcal_per_mol": 101.4}
{"bond": "N-H", "radicals_formed": "C[N]C(=O)NCS + hydrogen atom ([H])", "bond_dissociation_enthalpy_kcal_per_mol": 102.1}

### CN(C)CC(=O)c1cccc(-c2ccccc2)c1

{"bond": "C-N", "radicals_formed": "C[N]C + [CH2]C(=O)c1cccc(-c2ccccc2)c1", "bond_dissociation_enthalpy_kcal_per_mol": 73.1}
{"bond": "C-C", "radicals_formed": "[CH2]N(C)C + O=[C]c1cccc(-c2ccccc2)c1", "bond_dissociation_enthalpy_kcal_per_mol": 75.1}
{"bond": "C-H", "radicals_formed": "CN(C)[CH]C(=O)c1cccc(-c2ccccc2)c1 + hydrogen atom ([H])", "bond_dissociation_enthalpy_kcal_per_mol": 77.5}
{"bond": "C-N", "radicals_formed": "methyl radical ([CH3]) + C[N]CC(=O)c1cccc(-c2ccccc2)c1", "bond_dissociation_enthalpy_kcal_per_mol": 78.9}
{"bond": "C-H", "radicals_formed": "[CH2]N(C)CC(=O)c1cccc(-c2ccccc2)c1 + hydrogen atom ([H])", "bond_dissociation_enthalpy_kcal_per_mol": 93.0}
{"bond": "C-C", "radicals_formed": "CN(C)C[C]=O + [c]1cccc(-c2ccccc2)c1", "bond_dissociation_enthalpy_kcal_per_mol": 96.5}
{"bond": "C-H", "radicals_formed": "CN(C)CC(=O)c1[c]c(-c2ccccc2)ccc1 + hydrogen atom ([H])", "bond_dissociation_enthalpy_kcal_per_mol": 110.8}
{"bond": "C-H", "radicals_formed": "CN(C)CC(=O)c1[c]ccc(-c2ccccc2)c1 + hydrogen atom ([H])", "bond_dissociation_enthalpy_kcal_per_mol": 112.4}
{"bond": "C-H", "radicals_formed": "CN(C)CC(=O)c1cc[c]c(-c2ccccc2)c1 + hydrogen atom ([H])", "bond_dissociation_enthalpy_kcal_per_mol": 112.5}
{"bond": "C-H", "radicals_formed": "CN(C)CC(=O)c1cccc(-c2c[c]ccc2)c1 + hydrogen atom ([H])", "bond_dissociation_enthalpy_kcal_per_mol": 112.5}
{"bond": "C-H", "radicals_formed": "CN(C)CC(=O)c1c[c]cc(-c2ccccc2)c1 + hydrogen atom ([H])", "bond_dissociation_enthalpy_kcal_per_mol": 112.6}
{"bond": "C-H", "radicals_formed": "CN(C)CC(=O)c1cccc(-c2[c]cccc2)c1 + hydrogen atom ([H])", "bond_dissociation_enthalpy_kcal_per_mol": 112.8}
{"bond": "C-H", "radicals_formed": "CN(C)CC(=O)c1cccc(-c2cc[c]cc2)c1 + hydrogen atom ([H])", "bond_dissociation_enthalpy_kcal_per_mol": 112.9}
{"bond": "C-C", "radicals_formed": "CN(C)CC(=O)c1c[c]ccc1 + phenyl radical ([c]1ccccc1)", "bond_dissociation_enthalpy_kcal_per_mol": 118.4}

### COC(=O)COC(=O)C(N)C(C)=O

{"bond": "C-C", "radicals_formed": "COC(=O)COC(=O)[CH]N + acetyl radical (C[C]=O)", "bond_dissociation_enthalpy_kcal_per_mol": 64.1}
{"bond": "C-H", "radicals_formed": "COC(=O)COC(=O)[C](N)C(C)=O + hydrogen atom ([H])", "bond_dissociation_enthalpy_kcal_per_mol": 72.0}
{"bond": "C-N", "radicals_formed": "COC(=O)COC(=O)[CH]C(C)=O + amino radical ([NH2])", "bond_dissociation_enthalpy_kcal_per_mol": 80.2}
{"bond": "C-C", "radicals_formed": "COC(=O)COC(=O)C(N)[C]=O + methyl radical ([CH3])", "bond_dissociation_enthalpy_kcal_per_mol": 87.3}
{"bond": "C-O", "radicals_formed": "methyl radical ([CH3]) + CC(=O)C(N)C(=O)OCC([O])=O", "bond_dissociation_enthalpy_kcal_per_mol": 91.1}
{"bond": "C-C", "radicals_formed": "CO[C]=O + [CH2]OC(=O)C(N)C(C)=O", "bond_dissociation_enthalpy_kcal_per_mol": 92.8}
{"bond": "C-H", "radicals_formed": "COC(=O)[CH]OC(=O)C(N)C(C)=O + hydrogen atom ([H])", "bond_dissociation_enthalpy_kcal_per_mol": 95.6}
{"bond": "C-H", "radicals_formed": "[CH2]C(=O)C(N)C(=O)OCC(=O)OC + hydrogen atom ([H])", "bond_dissociation_enthalpy_kcal_per_mol": 96.9}
{"bond": "C-H", "radicals_formed": "[CH2]OC(=O)COC(=O)C(N)C(C)=O + hydrogen atom ([H])", "bond_dissociation_enthalpy_kcal_per_mol": 100.3}
{"bond": "C-O", "radicals_formed": "methoxy radical (C[O]) + CC(=O)C(N)C(=O)OC[C]=O", "bond_dissociation_enthalpy_kcal_per_mol": 101.5}
{"bond": "N-H", "radicals_formed": "COC(=O)COC(=O)C([NH])C(C)=O + hydrogen atom ([H])", "bond_dissociation_enthalpy_kcal_per_mol": 102.7}
{"bond": "C-O", "radicals_formed": "COC(=O)C[O] + CC(=O)C(N)[C]=O", "bond_dissociation_enthalpy_kcal_per_mol": 103.6}